Conformers of CC(C)(C)/C=C/C(=O)OCCCO, computed (isolated molecules, atoms numbered as in the SMILES, hydrogens last, ±0.4 kJ/mol)

conformer: shape | ΔE (kJ/mol)
1: C1-C2-C5-C6 -123°; C5-C6-C7-O8 0°; C6-C7-O9-C10 -177°; C7-O9-C10-C11 -98°; O9-C10-C11-C12 88°; hydrogen bond O13-H···O8 1.94 Å | 0.0
2: C1-C2-C5-C6 -123°; C5-C6-C7-O8 -2°; C6-C7-O9-C10 -180°; C7-O9-C10-C11 175°; O9-C10-C11-C12 60° | 1.0
3: C1-C2-C5-C6 -121°; C5-C6-C7-O8 1°; C6-C7-O9-C10 -180°; C7-O9-C10-C11 -178°; O9-C10-C11-C12 -65° | 3.2
4: C1-C2-C5-C6 122°; C5-C6-C7-O8 -1°; C6-C7-O9-C10 180°; C7-O9-C10-C11 81°; O9-C10-C11-C12 179° | 4.8
5: C1-C2-C5-C6 121°; C5-C6-C7-O8 -1°; C6-C7-O9-C10 -180°; C7-O9-C10-C11 178°; O9-C10-C11-C12 66° | 5.0